Electron affinities of radicals (calculated, isolated molecules, 298.15 K, ±0.02 eV)

radical: anion, electron affinity (eV)
CSCC(C)C[O]: CSCC(C)C[O-], 2.084
NC(=O)[CH]BC1CCC1: NC(=O)[CH-]BC1CCC1, 2.810
[NH]C(=O)CBC1CCC1: [NH-]C(=O)CBC1CCC1, 2.835
O=C[N]c1cnns1: O=C[N-]c1cnns1, 3.557